Conformers (calculated, isolated molecules, atoms numbered as in the SMILES, hydrogens last, from a machine-learned potential, ±0.1 kcal/mol)

**Cn1cnnc1O**

conformer	shape	ΔE (kcal/mol)
1	N5-C6-O7-H12 0°	0.00
2	N5-C6-O7-H12 180°	6.90

**Cn1cnnc1S(=O)(=O)N(C(=O)OC1CCC1)C(F)(F)F**

conformer	shape	ΔE (kcal/mol)
1	N5-C6-S7-O8 49°; C6-S7-N10-C11 -37°; S7-N10-C11-O12 -30°; N10-C11-O13-C14 -174°; C11-O13-C14-C15 70°	0.00
2	N5-C6-S7-O8 -118°; C6-S7-N10-C11 -91°; S7-N10-C11-O12 -142°; N10-C11-O13-C14 -177°; C11-O13-C14-C15 -78°	1.10
3	N5-C6-S7-O8 -136°; C6-S7-N10-C11 -80°; S7-N10-C11-O12 30°; N10-C11-O13-C14 -172°; C11-O13-C14-C15 174°	1.50
4	N5-C6-S7-O8 -128°; C6-S7-N10-C11 -82°; S7-N10-C11-O12 30°; N10-C11-O13-C14 -171°; C11-O13-C14-C15 174°	1.53

**Cn1nc(Br)c(C(=O)Nc2nc(C(C)(C)C)ns2)c1S(C)(=O)=O**

conformer	shape	ΔE (kcal/mol)
1	C4-C6-C7-O8 -143°; C6-C7-N9-C10 -178°; C7-N9-C10-N11 178°; N11-C12-C13-C14 -179°; C6-C19-S20-C21 -77°	0.00
2	C4-C6-C7-O8 30°; C6-C7-N9-C10 -177°; C7-N9-C10-N11 177°; N11-C12-C13-C14 -59°; C6-C19-S20-C21 61°; hydrogen bond N9-H···O22 1.94 Å	0.89

**Cn1nc(C(=O)O)nc1C(N)=O**

conformer	shape	ΔE (kcal/mol)
1	N3-C4-C5-O6 180°; C4-C5-O7-H16 -180°; N8-C9-C10-N11 0°; C9-C10-N11-H17 0°	0.00
2	N3-C4-C5-O6 -180°; C4-C5-O7-H16 0°; N8-C9-C10-N11 0°; C9-C10-N11-H17 0°; hydrogen bond O7-H···N3 2.12 Å	0.17
3	N3-C4-C5-O6 0°; C4-C5-O7-H16 180°; N8-C9-C10-N11 1°; C9-C10-N11-H17 -1°	0.30
4	N3-C4-C5-O6 0°; C4-C5-O7-H16 0°; N8-C9-C10-N11 0°; C9-C10-N11-H17 -180°; hydrogen bond O7-H···N8 2.12 Å	0.42

**Cn1nc(C[C@H]2CCCCO2)cc1CO**

conformer	shape	ΔE (kcal/mol)
1	N3-C4-C5-C6 119°; C4-C5-C6-C7 -55°; C12-C13-C14-O15 -114°; C13-C14-O15-H33 54°; C5 on C6 equatorial	0.00
2	N3-C4-C5-C6 -105°; C4-C5-C6-C7 64°; C12-C13-C14-O15 112°; C13-C14-O15-H33 -54°; C5 on C6 equatorial	0.03
3	N3-C4-C5-C6 53°; C4-C5-C6-C7 62°; C12-C13-C14-O15 114°; C13-C14-O15-H33 -57°; C5 on C6 equatorial	0.43
4	N3-C4-C5-C6 112°; C4-C5-C6-C7 -55°; C12-C13-C14-O15 -17°; C13-C14-O15-H33 -49°; C5 on C6 equatorial	2.12
5	N3-C4-C5-C6 -112°; C4-C5-C6-C7 173°; C12-C13-C14-O15 -18°; C13-C14-O15-H33 -48°; C5 on C6 equatorial	2.16

**Cn1nc(CCC(F)(F)F)nc1OCCC(F)F**

conformer	shape	ΔE (kcal/mol)
1	N3-C4-C5-C6 -123°; C4-C5-C6-C7 -176°; C5-C6-C7-F8 -59°; N11-C12-O13-C14 -1°; C12-O13-C14-C15 -180°	0.00
2	N3-C4-C5-C6 -2°; C4-C5-C6-C7 179°; C5-C6-C7-F8 179°; N11-C12-O13-C14 -2°; C12-O13-C14-C15 176°	0.10
3	N3-C4-C5-C6 -35°; C4-C5-C6-C7 -79°; C5-C6-C7-F8 58°; N11-C12-O13-C14 -2°; C12-O13-C14-C15 79°	1.05
4	N3-C4-C5-C6 122°; C4-C5-C6-C7 176°; C5-C6-C7-F8 -60°; N11-C12-O13-C14 1°; C12-O13-C14-C15 -180°	1.08
5	N3-C4-C5-C6 127°; C4-C5-C6-C7 -70°; C5-C6-C7-F8 -57°; N11-C12-O13-C14 -2°; C12-O13-C14-C15 -79°	1.09